## Conformers, calculated (gas phase, atoms numbered as in the SMILES, hydrogens last, machine-learned potential, ±0.4 kJ/mol)

### CC(C)CC(=O)NCC(F)(F)F

conformer: shape | energy above the lowest (kJ/mol)
1: C1-C2-C4-C5 174°; C2-C4-C5-O6 -57°; C4-C5-N7-C8 -176°; C5-N7-C8-C9 107°; N7-C8-C9-F10 59° | 0.00
2: C1-C2-C4-C5 172°; C2-C4-C5-O6 -43°; C4-C5-N7-C8 175°; C5-N7-C8-C9 -108°; N7-C8-C9-F10 -178° | 1.06
3: C1-C2-C4-C5 173°; C2-C4-C5-O6 -58°; C4-C5-N7-C8 179°; C5-N7-C8-C9 -114°; N7-C8-C9-F10 -178° | 1.50
4: C1-C2-C4-C5 -179°; C2-C4-C5-O6 114°; C4-C5-N7-C8 174°; C5-N7-C8-C9 -103°; N7-C8-C9-F10 61° | 3.19
5: C1-C2-C4-C5 -61°; C2-C4-C5-O6 -78°; C4-C5-N7-C8 -175°; C5-N7-C8-C9 104°; N7-C8-C9-F10 -61° | 4.44

### C1CC(N[C@H]2NCC[C@H]3CN[C@@H]4NCCC[C@H]4CC[C@@H]32)C1

1: C2-C3-N4-C5 173°; C3-N4-C5-N6 57°; N4 on C5 equatorial; C10 on C9 equatorial; C19 on C20 equatorial; N11 on C12 equatorial; C18 on C17 equatorial | 0.00
2: C2-C3-N4-C5 72°; C3-N4-C5-N6 60°; N4 on C5 equatorial; C10 on C9 equatorial; C19 on C20 equatorial; N11 on C12 equatorial; C18 on C17 equatorial | 0.94
3: C2-C3-N4-C5 71°; C3-N4-C5-N6 87° | 13.97
4: C2-C3-N4-C5 79°; C3-N4-C5-N6 -82°; N4 on C5 equatorial; C10 on C9 equatorial; C19 on C20 equatorial; N11 on C12 equatorial; C18 on C17 equatorial | 18.22

### Cc1ccc2c(N(C)C)c[nH]c2c1

1: C5-C6-N7-C8 -64° | 0.00
2: C5-C6-N7-C8 -63° | 8.31

### O=C(O)CCC(=O)SCc1ccncc1

1: O1-C2-O3-H16 -1°; O1-C2-C4-C5 8°; C2-C4-C5-C6 67°; C4-C5-C6-O7 18°; C5-C6-S8-C9 -174° | 0.00
2: O1-C2-O3-H16 0°; O1-C2-C4-C5 -2°; C2-C4-C5-C6 177°; C4-C5-C6-O7 -17°; C5-C6-S8-C9 180° | 4.04
3: O1-C2-O3-H16 4°; O1-C2-C4-C5 -157°; C2-C4-C5-C6 49°; C4-C5-C6-O7 -138°; C5-C6-S8-C9 -160° | 8.20
4: O1-C2-O3-H16 0°; O1-C2-C4-C5 -4°; C2-C4-C5-C6 174°; C4-C5-C6-O7 -29°; C5-C6-S8-C9 176° | 8.33
5: O1-C2-O3-H16 0°; O1-C2-C4-C5 6°; C2-C4-C5-C6 -172°; C4-C5-C6-O7 31°; C5-C6-S8-C9 -177° | 8.37

### NC(=O)c1cc(NC(=O)c2ccc(S)nc2)ccc1CCO

1: H23-N1-C2-O3 168°; N1-C2-C4-C5 142°; C5-C6-N7-C8 -173°; C6-N7-C8-O9 3°; N7-C8-C10-C11 26°; hydrogen bond N1-H···O22 1.92 Å | 0.00
2: H23-N1-C2-O3 1°; N1-C2-C4-C5 39°; C5-C6-N7-C8 -24°; C6-N7-C8-O9 1°; N7-C8-C10-C11 159° | 3.74
3: H23-N1-C2-O3 1°; N1-C2-C4-C5 -35°; C5-C6-N7-C8 7°; C6-N7-C8-O9 -4°; N7-C8-C10-C11 -28° | 6.43
4: H23-N1-C2-O3 173°; N1-C2-C4-C5 -38°; C5-C6-N7-C8 12°; C6-N7-C8-O9 -3°; N7-C8-C10-C11 158° | 9.82

### O=C(C[C@H]1CO1)C(O)O

1: O1-C2-C3-C4 78°; C2-C3-C4-C5 -40°; O1-C2-C7-O8 -134°; C2-C7-O8-H16 50°; C2-C7-O9-H17 2°; hydrogen bond O8-H···O6 2.07 Å; hydrogen bond O9-H···O1 2.01 Å | 0.00
2: O1-C2-C3-C4 -99°; C2-C3-C4-C5 -144°; O1-C2-C7-O8 8°; C2-C7-O8-H16 -22°; C2-C7-O9-H17 176°; hydrogen bond O8-H···O1 2.08 Å | 4.03
3: O1-C2-C3-C4 85°; C2-C3-C4-C5 -36°; O1-C2-C7-O8 115°; C2-C7-O8-H16 -174°; C2-C7-O9-H17 21°; hydrogen bond O9-H···O1 2.08 Å | 4.16
4: O1-C2-C3-C4 -2°; C2-C3-C4-C5 94°; O1-C2-C7-O8 4°; C2-C7-O8-H16 -18°; C2-C7-O9-H17 173°; hydrogen bond O8-H···O1 2.05 Å | 4.52
5: O1-C2-C3-C4 -89°; C2-C3-C4-C5 -141°; O1-C2-C7-O8 -116°; C2-C7-O8-H16 84°; C2-C7-O9-H17 -7°; hydrogen bond O9-H···O1 2.00 Å | 6.17